Relaxed molecules: calculated positions (Å); atoms in the order of the SMILES, hydrogens last

## COC(=O)c1ccc(OS(=O)(=O)O)o1

atom x y z
C1 -3.843 -0.877 0.458
O2 -2.486 -1.191 0.116
C3 -1.675 -0.129 0.073
O4 -2.009 1.009 0.292
C5 -0.311 -0.528 -0.275
C6 0.310 -1.718 -0.489
C7 1.688 -1.427 -0.733
C8 1.774 -0.080 -0.656
O9 2.813 0.763 -0.846
S10 3.091 1.845 0.329
O11 4.309 2.444 -0.022
O12 2.855 1.199 1.563
O13 1.973 2.897 0.053
O14 0.588 0.498 -0.389
H15 -4.371 -1.823 0.432
H16 -4.260 -0.182 -0.264
H17 -3.888 -0.437 1.450
H18 -0.163 -2.682 -0.458
H19 2.497 -2.108 -0.925
H20 1.109 2.526 0.296

Bonds of each atom but hydrogen, with their lengths:
C1: O2 1.434, H15 1.084, H16 1.085, H17 1.086
O2: C1 1.434, C3 1.337
C3: O2 1.337, O4 1.206, C5 1.463
O4: C3 1.206
C5: C3 1.463, C6 1.359, O14 1.369
C6: C5 1.359, C7 1.429, H18 1.074
C7: C6 1.429, C8 1.352, H19 1.075
C8: C7 1.352, O9 1.351, O14 1.346
O9: C8 1.351, S10 1.621
S10: O9 1.621, O11 1.402, O12 1.413, O13 1.560
O11: S10 1.402
O12: S10 1.413
O13: S10 1.560, H20 0.971
O14: C5 1.369, C8 1.346

## O=N[C@H](CCO)Cc1ccncc1

atom x y z
O1 -1.289 -0.293 1.961
N2 -1.297 -0.792 0.860
C3 -0.895 0.139 -0.230
C4 -2.113 0.294 -1.134
C5 -3.217 1.112 -0.501
O6 -2.721 2.431 -0.322
C7 0.271 -0.520 -0.965
C8 1.507 -0.615 -0.116
C9 2.384 0.460 -0.002
C10 3.498 0.344 0.820
N11 3.790 -0.751 1.527
C12 2.942 -1.776 1.417
C13 1.803 -1.757 0.620
H14 -0.607 1.094 0.211
H15 -1.799 0.785 -2.057
H16 -2.494 -0.695 -1.395
H17 -4.092 1.114 -1.156
H18 -3.513 0.677 0.459
H19 -3.342 2.924 0.214
H20 0.479 0.073 -1.856
H21 -0.038 -1.514 -1.293
H22 2.210 1.377 -0.549
H23 4.191 1.170 0.916
H24 3.186 -2.658 1.994
H25 1.155 -2.623 0.580

Bonds of each atom but hydrogen, with their lengths:
O1: N2 1.209
N2: O1 1.209, C3 1.489
C3: N2 1.489, C4 1.525, C7 1.528, H14 1.091
C4: C3 1.525, C5 1.513, H15 1.092, H16 1.092
C5: C4 1.513, O6 1.420, H17 1.093, H18 1.095
O6: C5 1.420, H19 0.957
C7: C3 1.528, C8 1.503, H20 1.090, H21 1.091
C8: C7 1.503, C9 1.392, C13 1.390
C9: C8 1.392, C10 1.389, H22 1.082
C10: C9 1.389, N11 1.336, H23 1.082
N11: C10 1.336, C12 1.335
C12: N11 1.335, C13 1.390, H24 1.082
C13: C8 1.390, C12 1.390, H25 1.082

C3 [C@H]: H14, C4, C7 anticlockwise seen from N2